Conformers (calculated, isolated molecules, atoms numbered as in the SMILES, hydrogens last, machine-learned potential, ±0.4 kJ/mol)

OC[C@H]1C=C1Oc1ccccc1:

| conformer | shape | relative energy (kJ/mol) |
| --- | --- | --- |
| 1 | H13-O1-C2-C3 56°; O1-C2-C3-C4 -150°; C4-C5-O6-C7 -2°; C5-O6-C7-C8 175° | 0.00 |
| 2 | H13-O1-C2-C3 54°; O1-C2-C3-C4 -154°; C4-C5-O6-C7 178°; C5-O6-C7-C8 43° | 0.29 |
| 3 | H13-O1-C2-C3 -174°; O1-C2-C3-C4 -151°; C4-C5-O6-C7 0°; C5-O6-C7-C8 0° | 4.76 |
| 4 | H13-O1-C2-C3 -60°; O1-C2-C3-C4 -159°; C4-C5-O6-C7 -178°; C5-O6-C7-C8 -32° | 5.22 |

CN(C)CC(=O)/N=C\CN:

| conformer | shape | relative energy (kJ/mol) |
| --- | --- | --- |
| 1 | C1-N2-C4-C5 76°; N2-C4-C5-O6 -104°; C4-C5-N7-C8 -101°; N7-C8-C9-N10 102°; C8-C9-N10-H22 62° | 0.00 |
| 2 | C1-N2-C4-C5 -79°; N2-C4-C5-O6 -175°; C4-C5-N7-C8 -83°; N7-C8-C9-N10 107°; C8-C9-N10-H22 -49° | 2.62 |
| 3 | C1-N2-C4-C5 -63°; N2-C4-C5-O6 -7°; C4-C5-N7-C8 -118°; N7-C8-C9-N10 -89°; C8-C9-N10-H22 56° | 6.56 |
| 4 | C1-N2-C4-C5 -158°; N2-C4-C5-O6 175°; C4-C5-N7-C8 115°; N7-C8-C9-N10 96°; C8-C9-N10-H22 -70° | 8.67 |
| 5 | C1-N2-C4-C5 -64°; N2-C4-C5-O6 77°; C4-C5-N7-C8 -124°; N7-C8-C9-N10 -90°; C8-C9-N10-H22 57° | 12.01 |